Heats of reaction (calculated, isolated molecules, 298.15 K, machine-learned potential, ±0.03 eV):

reaction	heat of reaction (eV)	Gibbs energy of reaction (eV)
CC1CCC(C(F)(F)F)C(C2CC2)C1 + [H][H] → CCCC1CC(C)CCC1C(F)(F)F	-1.488	-1.146
CC1CCC(C(F)(F)F)C(C2CC2)C1 + ClCl → CC1(Cl)CCC(C(F)(F)F)C(C2CC2)C1 + Cl	-1.466	-1.420
C=Cc1nc2ccc(C=O)cc2[nH]1 + O → O=Cc1ccc2nc(CCO)[nH]c2c1	-0.435	0.080
C=Cc1nc2ccc(C=O)cc2[nH]1 + C=CC=C → O=Cc1ccc2nc(C3CC=CCC3)[nH]c2c1	-1.701	-1.030